**Computed geometry of CC(C)OB(O)[C@@H]1CCC[C@@H]1C(F)F, C9H17BF2O2 (isolated molecules, Å, at the energy minimum)**

Rotational constants (GHz): 1.138, 0.368, 0.330

31
C9H17BF2O2
H -1.443 -2.389 -1.366
C 1.182 1.769 -0.501
H 1.898 2.231 2.301
H -0.965 1.976 1.300
H 2.407 3.423 0.272
C -1.722 -3.191 0.600
C 0.073 -3.871 -1.027
H -1.828 0.816 -0.649
H -2.360 -4.018 0.290
H 0.132 1.191 -2.334
F 0.871 3.028 -2.468
C 0.587 0.699 0.458
H 2.125 1.410 -0.913
C 0.317 2.056 -1.699
O 0.023 -1.691 -0.095
C -0.009 1.539 1.601
C 1.026 2.643 1.789
C -0.829 -2.757 -0.543
H 0.704 -4.221 -0.210
B -0.394 -0.401 -0.126
H -1.113 -3.519 1.442
F -0.915 2.535 -1.310
H -0.182 0.950 2.501
O -1.637 -0.124 -0.627
H 1.440 0.157 0.875
H -0.522 -4.708 -1.391
H 0.724 3.832 0.010
H 0.715 -3.523 -1.833
H 0.662 3.484 2.377
C 1.392 3.044 0.357
H -2.358 -2.369 0.923